Tautomeric equilibria (calculated, isolated molecules, 298.15 K, from a machine-learned potential, ±2 kJ/mol)

{"tautomer_a": "COCC(=O)N(C)CC1CC1", "tautomer_b": "COC=C(O)N(C)CC1CC1", "delta_h_a_to_b_kj_per_mol": 91, "delta_g_a_to_b_kj_per_mol": 93}